Bonds broken and formed (calculated, gas phase, 298.15 K, bond dissociation enthalpies in kJ/mol, ±3 kJ/mol)

COC(=O)c1ccc(-c2ccccc2)cn1 + C → COC + O=Cc1ccc(-c2ccccc2)cn1: ΔH 118 kJ/mol
  broken: O-C in COC(=O)c1ccc(-c2ccccc2)cn1 420, C-H in C 438
  formed: O-C in COC 349, C-H in O=Cc1ccc(-c2ccccc2)cn1 391

O=C(CC1CO1)OC(=O)CC(F)(F)F + F → FC1CO1 + CC(=O)OC(=O)CC(F)(F)F: ΔH 28 kJ/mol
  broken: C-C in O=C(CC1CO1)OC(=O)CC(F)(F)F 386, F-H in F 570
  formed: C-F in FC1CO1 512, C-H in CC(=O)OC(=O)CC(F)(F)F 416

CN(C)C(=O)CCF + ClCl → CN(CCl)C(=O)CCF + Cl: ΔH -130 kJ/mol
  broken: C-H in CN(C)C(=O)CCF 391, Cl-Cl in ClCl 242
  formed: C-Cl in CN(CCl)C(=O)CCF 332, H-Cl in Cl 431